Computed conformers (gas phase, atoms numbered as in the SMILES, hydrogens last, ±0.1 kcal/mol)

C[C@](C/C=C\c1nnno1)(CCCO)c1cnc[nH]1:

conformer: shape | energy above the lowest (kcal/mol)
1: C1-C2-C3-C4 172°; C2-C3-C4-C5 109°; C4-C5-C6-N7 179°; C1-C2-C11-C12 -61°; C2-C11-C12-C13 -146°; hydrogen bond N19-H···O14 2.02 Å | 0.00
2: C1-C2-C3-C4 60°; C2-C3-C4-C5 -112°; C4-C5-C6-N7 9°; C1-C2-C11-C12 -64°; C2-C11-C12-C13 -146°; hydrogen bond N19-H···O14 2.08 Å | 0.03
3: C1-C2-C3-C4 173°; C2-C3-C4-C5 -105°; C4-C5-C6-N7 -18°; C1-C2-C11-C12 -60°; C2-C11-C12-C13 -147°; hydrogen bond N19-H···O14 2.04 Å | 1.15
4: C1-C2-C3-C4 177°; C2-C3-C4-C5 -121°; C4-C5-C6-N7 18°; C1-C2-C11-C12 65°; C2-C11-C12-C13 -174°; hydrogen bond N19-H···N7 2.14 Å | 1.24
5: C1-C2-C3-C4 175°; C2-C3-C4-C5 112°; C4-C5-C6-N7 -7°; C1-C2-C11-C12 -53°; C2-C11-C12-C13 -72°; hydrogen bond N19-H···O14 2.06 Å | 1.47

C[C@H](C/C=N/[C@H]1CCCC[C@@H]2C[C@H]3CCN[C@]231)c1ncn[nH]1:

1: C1-C2-C3-C4 -58°; C2-C3-C4-N5 -111°; C4-N5-C6-C7 93°; C1-C2-C18-N19 -62°; hydrogen bond N22-H···N5 2.17 Å | 0.00
2: C1-C2-C3-C4 68°; C2-C3-C4-N5 -110°; C4-N5-C6-C7 119°; C1-C2-C18-N19 -177° | 1.36
3: C1-C2-C3-C4 73°; C2-C3-C4-N5 10°; C4-N5-C6-C7 119°; C1-C2-C18-N19 75° | 1.54
4: C1-C2-C3-C4 167°; C2-C3-C4-N5 4°; C4-N5-C6-C7 124°; C1-C2-C18-N19 -95° | 1.65
5: C1-C2-C3-C4 72°; C2-C3-C4-N5 7°; C4-N5-C6-C7 116°; C1-C2-C18-N19 177° | 1.72